Isomers, calculated (gas phase, 298.15 K)

**C11H10N2O2 (±3 kJ/mol)**

| isomer | relative enthalpy (kJ/mol) |
| --- | --- |
| NC(=O)c1nc(Cc2ccccc2)co1 | 13.3 |
| CC(=O)Nc1nc(-c2ccccc2)co1 | 12.4 |
| CC(=O)Nc1coc(-c2ccccc2)n1 | 0.0 |

**C12H16NO2P (±1.1 kJ/mol)**

| isomer | relative enthalpy (kJ/mol) |
| --- | --- |
| Cc1ccc(/C=N\OC(=O)CP(C)C)cc1 | 10.1 |
| Cc1ccc(/C=N/OC(=O)CP(C)C)cc1 | 0.0 |

**C9H13FO (±0.9 kJ/mol)**

| isomer | relative enthalpy (kJ/mol) |
| --- | --- |
| C=C(C)[C@H]1CC[C@@H](CF)C1=O | 2.1 |
| C=C(C)[C@H]1CC[C@H](CF)C1=O | 0.0 |

**C8H12OS2 (±0.9 kJ/mol)**

| isomer | relative enthalpy (kJ/mol) |
| --- | --- |
| C1CS[C@H]2O[C@@]23SCC[C@@H]3C1 | 207.0 |
| C1CS[C@H]2O[C@@]23SCC[C@H]3C1 | 72.3 |
| C1CS[C@H]2O[C@]23SCC[C@H]3C1 | 2.4 |
| C1CS[C@H]2O[C@]23SCC[C@@H]3C1 | 0.0 |

**C13H20O3 (±1.1 kJ/mol)**

| isomer | relative enthalpy (kJ/mol) |
| --- | --- |
| CC(=O)[C@H]1CO[C@H]2C[C@H]3CC[C@H](CO)C[C@]321 | 114.4 |
| CC(=O)[C@H]1CO[C@H]2C[C@H]3CC[C@@H](CO)C[C@]321 | 112.0 |
| CC(=O)[C@H]1CO[C@H]2C[C@H]3CC[C@@H](CO)C[C@@]321 | 59.5 |
| CC(=O)[C@H]1CO[C@H]2C[C@@H]3CC[C@@H](CO)C[C@@]321 | 0.0 |

**C9H7ClOS (±2 kJ/mol)**

| isomer | relative enthalpy (kJ/mol) |
| --- | --- |
| O=CC(=S)Cc1ccc(Cl)cc1 | 9.1 |
| O=CCC(=S)c1ccc(Cl)cc1 | 0.0 |